# Conformers, computed (gas phase, atoms numbered as in the SMILES, hydrogens last, from a machine-learned potential, ±0.1 kcal/mol)

## FC[C@H]1C[C@@H]1/C=C/[C@@H]1CO1

conformer: shape, ΔE (kcal/mol)
1: F1-C2-C3-C4 81°; C4-C5-C6-C7 146°; C6-C7-C8-C9 70°, 0.00
2: F1-C2-C3-C4 -152°; C4-C5-C6-C7 -96°; C6-C7-C8-C9 71°, 1.19
3: F1-C2-C3-C4 82°; C4-C5-C6-C7 -90°; C6-C7-C8-C9 71°, 1.39
4: F1-C2-C3-C4 -33°; C4-C5-C6-C7 17°; C6-C7-C8-C9 70°, 1.77
5: F1-C2-C3-C4 -151°; C4-C5-C6-C7 -31°; C6-C7-C8-C9 -83°, 4.18

## FC[C@H]1C[C@H]1/C=C\Cc1ccccc1

1: F1-C2-C3-C4 -152°; C4-C5-C6-C7 -164°; C6-C7-C8-C9 -108°; C7-C8-C9-C10 -131°, 0.00
2: F1-C2-C3-C4 84°; C4-C5-C6-C7 -178°; C6-C7-C8-C9 -96°; C7-C8-C9-C10 -88°, 0.86
3: F1-C2-C3-C4 83°; C4-C5-C6-C7 177°; C6-C7-C8-C9 -87°; C7-C8-C9-C10 103°, 0.94
4: F1-C2-C3-C4 -154°; C4-C5-C6-C7 153°; C6-C7-C8-C9 123°; C7-C8-C9-C10 98°, 1.03

## FC[C@H]1C[C@@H]1/C=C/Cc1ccccc1

1: F1-C2-C3-C4 80°; C4-C5-C6-C7 144°; C6-C7-C8-C9 -124°; C7-C8-C9-C10 70°, 0.00
2: F1-C2-C3-C4 -149°; C4-C5-C6-C7 25°; C6-C7-C8-C9 -118°; C7-C8-C9-C10 -133°, 0.71
3: F1-C2-C3-C4 81°; C4-C5-C6-C7 23°; C6-C7-C8-C9 -1°; C7-C8-C9-C10 -87°, 0.85
4: F1-C2-C3-C4 -151°; C4-C5-C6-C7 -97°; C6-C7-C8-C9 2°; C7-C8-C9-C10 84°, 0.93
5: F1-C2-C3-C4 -150°; C4-C5-C6-C7 -36°; C6-C7-C8-C9 -2°; C7-C8-C9-C10 -90°, 1.62

## FC[C@H]1C[C@@H]1/C=C\Cc1ccccc1

1: F1-C2-C3-C4 84°; C4-C5-C6-C7 170°; C6-C7-C8-C9 60°; C7-C8-C9-C10 41°, 0.00
2: F1-C2-C3-C4 -31°; C4-C5-C6-C7 172°; C6-C7-C8-C9 60°; C7-C8-C9-C10 43°, 0.58
3: F1-C2-C3-C4 -149°; C4-C5-C6-C7 -160°; C6-C7-C8-C9 -75°; C7-C8-C9-C10 -49°, 1.21
4: F1-C2-C3-C4 -148°; C4-C5-C6-C7 -137°; C6-C7-C8-C9 -97°; C7-C8-C9-C10 104°, 1.26
5: F1-C2-C3-C4 -150°; C4-C5-C6-C7 -129°; C6-C7-C8-C9 -118°; C7-C8-C9-C10 -107°, 1.37

## FC[C@H]1C[C@H]1/C=C/[SiH3]

1: F1-C2-C3-C4 -152°; C4-C5-C6-C7 -16°, 0.00
2: F1-C2-C3-C4 79°; C4-C5-C6-C7 -17°, 0.71
3: F1-C2-C3-C4 -159°; C4-C5-C6-C7 116°, 1.40
4: F1-C2-C3-C4 85°; C4-C5-C6-C7 140°, 2.51

## FC[C@H]1C[C@H]1/C=C\[SiH3]

1: F1-C2-C3-C4 -151°; C4-C5-C6-C7 -45°, 0.00
2: F1-C2-C3-C4 -17°; C4-C5-C6-C7 -151°, 0.25
3: F1-C2-C3-C4 -152°; C4-C5-C6-C7 154°, 0.47
4: F1-C2-C3-C4 -150°; C4-C5-C6-C7 -62°, 1.00
5: F1-C2-C3-C4 -25°; C4-C5-C6-C7 -77°, 2.83